## Reaction enthalpies from bond strengths, computed (isolated molecules, 298.15 K, bond dissociation enthalpies in kJ/mol, from a machine-learned potential, ±3 kJ/mol)

CCc1ccc(Br)cc1-c1ccccc1 + ClCl → CCc1cc(Cl)c(Br)cc1-c1ccccc1 + Cl
Broken: C-H in CCc1ccc(Br)cc1-c1ccccc1 477.0, Cl-Cl in ClCl 242.0
Formed: C-Cl in CCc1cc(Cl)c(Br)cc1-c1ccccc1 403.2, H-Cl in Cl 431.1
ΔH = 719.0 - 834.3 = -115.3 kJ/mol

CN(C)c1ccc(C#N)c(O)c1 + CCl → CN(C)C + N#Cc1ccc(Cl)cc1O
Broken: N-C in CN(C)c1ccc(C#N)c(O)c1 407.7, C-Cl in CCl 349.7
Formed: N-C in CN(C)C 329.9, C-Cl in N#Cc1ccc(Cl)cc1O 403.0
ΔH = 757.4 - 732.9 = 24.5 kJ/mol